Computed tautomers (gas phase, 298.15 K, ±0.011 to 0.02 eV):

| tautomer A | tautomer B | ΔH (A to B) (eV) | ΔG (A to B) (eV) | B at equilibrium (%) |
| --- | --- | --- | --- | --- |
| C=CC1CCC(=O)C(C(C)=O)C1 | C=CC1CCC(=O)C(C(=C)O)C1 | 0.487 | 0.534 | <1 |
| C=CC1CCC(=O)C(C(C)=O)C1 | C=CC1CC=C(O)C(=C(C)O)C1 | 0.620 | 0.625 | <1 |
| C=CC1CCC(=O)C(C(C)=O)C1 | C=CC1CCC(O)=C(C(=C)O)C1 | 0.626 | 0.671 | <1 |
| C=CC1CCC(=O)C(C(C)=O)C1 | C=CC1CCC(O)=C(C(C)=O)C1 | -0.166 | -0.121 | >99 |
| C#CCC(=O)Br | C#CC=C(O)Br | 0.539 | 0.564 | <1 |
| CCC(=O)S | CCC(O)=S | 0.203 | 0.224 | <1 |
| CCC(=O)S | CC=C(O)S | 0.742 | 0.740 | <1 |
| CC(=O)NCCCCCC#N | C=C(O)NCCCCCC#N | 1.152 | 1.147 | <1 |
| CC(=O)NCCCCCC#N | CC(O)=NCCCCCC#N | 0.595 | 0.625 | <1 |